Computed effects of one substituent (gas phase, 298.15 K, ±2 kJ/mol):

**Bond dissociation enthalpy**

substituent: molecule, product, bond dissociation enthalpy (kJ/mol)
aminomethyl: NCc1ccc([N+](=O)[O-])o1, NCc1[c]cc([N+](=O)[O-])o1 + [H], 503.9
carboxy: O=C(O)c1ccc([N+](=O)[O-])o1, O=C(O)c1[c]cc([N+](=O)[O-])o1 + [H], 509.6
hydroxymethyl: O=[N+]([O-])c1ccc(CO)o1, O=[N+]([O-])c1c[c]c(CO)o1 + [H], 504.8
ethynyl: C#Cc1ccc([N+](=O)[O-])o1, C#Cc1[c]cc([N+](=O)[O-])o1 + [H], 506.8
fluoro: O=[N+]([O-])c1ccc(F)o1, O=[N+]([O-])c1c[c]c(F)o1 + [H], 512.9
acetamido: CC(=O)Nc1ccc([N+](=O)[O-])o1, CC(=O)Nc1[c]cc([N+](=O)[O-])o1 + [H], 510.8
trifluoromethyl: O=[N+]([O-])c1ccc(C(F)(F)F)o1, O=[N+]([O-])c1c[c]c(C(F)(F)F)o1 + [H], 509.6
nitro: O=[N+]([O-])c1ccc([N+](=O)[O-])o1, O=[N+]([O-])c1[c]cc([N+](=O)[O-])o1 + [H], 513.7
methylsulfonyl: CS(=O)(=O)c1ccc([N+](=O)[O-])o1, CS(=O)(=O)c1[c]cc([N+](=O)[O-])o1 + [H], 511.9
mercapto: O=[N+]([O-])c1ccc(S)o1, O=[N+]([O-])c1c[c]c(S)o1 + [H], 506.2
acetyl: CC(=O)c1ccc([N+](=O)[O-])o1, CC(=O)c1[c]cc([N+](=O)[O-])o1 + [H], 509.4
cyano: N#Cc1ccc([N+](=O)[O-])o1, N#Cc1[c]cc([N+](=O)[O-])o1 + [H], 509.1
bromo: O=[N+]([O-])c1ccc(Br)o1, O=[N+]([O-])c1c[c]c(Br)o1 + [H], 509.1
methylthio: CSc1ccc([N+](=O)[O-])o1, CSc1[c]cc([N+](=O)[O-])o1 + [H], 505.4
methyl: Cc1ccc([N+](=O)[O-])o1, Cc1[c]cc([N+](=O)[O-])o1 + [H], 503.9
acetoxy: CC(=O)Oc1ccc([N+](=O)[O-])o1, CC(=O)Oc1[c]cc([N+](=O)[O-])o1 + [H], 508.2
tert-butyl: CC(C)(C)c1ccc([N+](=O)[O-])o1, CC(C)(C)c1[c]cc([N+](=O)[O-])o1 + [H], 502.9
cyclopropyl: O=[N+]([O-])c1ccc(C2CC2)o1, O=[N+]([O-])c1c[c]c(C2CC2)o1 + [H], 504.7
carbamoyl: NC(=O)c1ccc([N+](=O)[O-])o1, NC(=O)c1[c]cc([N+](=O)[O-])o1 + [H], 510.7
isopropyl: CC(C)c1ccc([N+](=O)[O-])o1, CC(C)c1[c]cc([N+](=O)[O-])o1 + [H], 503.7
formyl: O=Cc1ccc([N+](=O)[O-])o1, O=Cc1[c]cc([N+](=O)[O-])o1 + [H], 509.4
ethyl: CCc1ccc([N+](=O)[O-])o1, CCc1[c]cc([N+](=O)[O-])o1 + [H], 503.8
dimethylamino: CN(C)c1ccc([N+](=O)[O-])o1, CN(C)c1[c]cc([N+](=O)[O-])o1 + [H], 505.6
methoxycarbonyl: COC(=O)c1ccc([N+](=O)[O-])o1, COC(=O)c1[c]cc([N+](=O)[O-])o1 + [H], 509.5
hydroxy: O=[N+]([O-])c1ccc(O)o1, O=[N+]([O-])c1c[c]c(O)o1 + [H], 511.8
vinyl: C=Cc1ccc([N+](=O)[O-])o1, C=Cc1[c]cc([N+](=O)[O-])o1 + [H], 504.5
H: O=[N+]([O-])c1ccco1 (2-nitrofuran), O=[N+]([O-])c1c[c]co1 + [H], 504.6
methoxy: COc1ccc([N+](=O)[O-])o1, COc1[c]cc([N+](=O)[O-])o1 + [H], 507.6
benzyl: O=[N+]([O-])c1ccc(Cc2ccccc2)o1, O=[N+]([O-])c1c[c]c(Cc2ccccc2)o1 + [H], 506.3
chloro: O=[N+]([O-])c1ccc(Cl)o1, O=[N+]([O-])c1c[c]c(Cl)o1 + [H], 509.7
amino: Nc1ccc([N+](=O)[O-])o1, Nc1[c]cc([N+](=O)[O-])o1 + [H], 507.5
phenyl: O=[N+]([O-])c1ccc(-c2ccccc2)o1, O=[N+]([O-])c1c[c]c(-c2ccccc2)o1 + [H], 502.9

fluoro: C=C(C)CNC(=O)C(N)F, C=C(C)CNC(=O)[C](N)F + [H], 371.0
dimethylphosphino: C=C(C)CNC(=O)C(N)P(C)C, C=C(C)CNC(=O)[C](N)P(C)C + [H], 352.0
2-thienyl: C=C(C)CNC(=O)C(N)c1cccs1, C=C(C)CNC(=O)[C](N)c1cccs1 + [H], 315.7
tert-butyl: C=C(C)CNC(=O)C(N)C(C)(C)C, C=C(C)CNC(=O)[C](N)C(C)(C)C + [H], 358.9
H: C=C(C)CNC(=O)CN, C=C(C)CNC(=O)[CH]N + [H], 366.0
phenoxy: C=C(C)CNC(=O)C(N)Oc1ccccc1, C=C(C)CNC(=O)[C](N)Oc1ccccc1 + [H], 349.1
isopropyl: C=C(C)CNC(=O)C(N)C(C)C, C=C(C)CNC(=O)[C](N)C(C)C + [H], 363.3

**Deprotonation enthalpy**

substituent: molecule, product, deprotonation enthalpy (kJ/mol)
nitro: C=Cc1cccc(NC[N+](=O)[O-])c1, C=Cc1cccc(N[CH-][N+](=O)[O-])c1, 1452.0
acetyl: C=Cc1cccc(NCC(C)=O)c1, C=Cc1cccc(N[CH-]C(C)=O)c1, 1477.4
cyano: C=Cc1cccc(NCC#N)c1, C=Cc1cccc(N[CH-]C#N)c1, 1513.0
methoxycarbonyl: C=Cc1cccc(NCC(=O)OC)c1, C=Cc1cccc(N[CH-]C(=O)OC)c1, 1507.9
methylsulfonyl: C=Cc1cccc(NCS(C)(=O)=O)c1, C=Cc1cccc(N[CH-]S(C)(=O)=O)c1, 1500.7
carbamoyl: C=Cc1cccc(NCC(N)=O)c1, C=Cc1cccc(N[CH-]C(N)=O)c1, 1530.0
carboxy: C=Cc1cccc(NCC(=O)O)c1, C=Cc1cccc(N[CH-]C(=O)O)c1, 1494.7
formyl: C=Cc1cccc(NCC=O)c1, C=Cc1cccc(N[CH-]C=O)c1, 1466.0